Computed acidities (gas phase, 298.15 K, ±0.5 kcal/mol)

C=C(C)C(O)C(=O)CCC

ion formed,atom,deprotonation enthalpy (kcal/mol)
C=C(C)[C-](O)C(=O)CCC,C,353.1
C=C(C)C(O)C(=O)[CH-]CC,C,353.8
C=C(C)C([O-])C(=O)CCC,O,363.1

C=C(C)C(O)C(=O)CCF

ion formed,atom,deprotonation enthalpy (kcal/mol)
C=C(C)C(O)C(=O)[CH-]CF,C,344.7
C=C(C)[C-](O)C(=O)CCF,C,350.4
C=C(C)C([O-])C(=O)CCF,O,358.9